## Calculated bonds broken and formed (gas phase, 298.15 K, bond dissociation enthalpies in kJ/mol, ±2 kJ/mol)

COC1CCC1Cl + CCl -> COC + ClC1CCC1Cl; broken O-C in COC1CCC1Cl 375, C-Cl in CCl 350; formed O-C in COC 349, C-Cl in ClC1CCC1Cl 361; ΔH 725 - 710 = 15 kJ/mol